Tautomeric equilibria, calculated (gas phase, 298.15 K, machine-learned potential, ±0.7 kcal/mol)

tautomer A	tautomer B	ΔH (A to B) (kcal/mol)	ΔG (A to B) (kcal/mol)
C=C(O)c1cc(CO)nc(-c2ccccc2)c1	CC(=O)c1cc(CO)nc(-c2ccccc2)c1	-10.8	-11.2